Enthalpies of isomers, calculated (isolated molecules, 298.15 K):

**C5H6N2S (±0.4 kcal/mol)**

isomer: enthalpy above the lowest of these (kcal/mol)
Cc1ncc(S)cn1: 0.0
C=Cc1csc(N)n1: 5.5
CSc1cncnc1: 6.5

**C11H9F3N2OS (±0.8 kcal/mol)**

C[S@@](=O)c1cc(-c2ccc(C(F)(F)F)cc2)n[nH]1: 0.0
O=C[C@@H]1[C@@H]2Cc3cncnc3[C@@H]2[C@@H]1SC(F)(F)F: 6.2